Electron affinities of radicals (calculated, gas phase, 298.15 K, ±0.5 kcal/mol):

radical: anion, electron affinity (kcal/mol)
- C#CCNS(=O)(=O)[CH]C(C)C: C#CCNS(=O)(=O)[CH-]C(C)C, 48.9
- C[C](C#N)C(N)=O: C[C-](C#N)C(N)=O, 55.9
- C#CC[N]S(=O)(=O)CC(C)C: C#CC[N-]S(=O)(=O)CC(C)C, 74.2
- O=C(O)[CH]P(=O)(O)O: O=C(O)[CH-]P(=O)(O)O, 76.3
- CC(C#N)C([NH])=O: CC(C#N)C([NH-])=O, 79.3
- [C]#CCNS(=O)(=O)CC(C)C: [C-]#CCNS(=O)(=O)CC(C)C, 84.4
- [O]P(=O)(O)CC(=O)O: O=C(O)CP(=O)([O-])O, 115.9